Computed electron affinities of radicals (isolated molecules, 298.15 K, ±0.02 eV)

| radical | anion | electron affinity (eV) |
| --- | --- | --- |
| O=C([CH]F)NCCc1ccccc1 | O=C([CH-]F)NCCc1ccccc1 | 1.605 |
| O=C([CH]F)NCc1ccccc1 | O=C([CH-]F)NCc1ccccc1 | 1.607 |
| O=C([CH]F)NCF | O=C([CH-]F)NCF | 1.777 |
| O=C([CH]F)NC[N+](=O)[O-] | O=C([CH-]F)NC[N+](=O)[O-] | 2.053 |
| O=C([CH]N[N+](=O)[O-])NCBr | O=C([CH-]N[N+](=O)[O-])NCBr | 2.461 |
| [O]CC(=O)NCBr | O=C(C[O-])NCBr | 2.988 |
| O=C(CF)[N]CCc1ccccc1 | O=C(CF)[N-]CCc1ccccc1 | 3.116 |
| O=C(CF)[N]Cc1ccccc1 | O=C(CF)[N-]Cc1ccccc1 | 3.130 |
| O=C(CF)[N]CF | O=C(CF)[N-]CF | 3.360 |
| O=C(CF)[N]C[N+](=O)[O-] | O=C(CF)[N-]C[N+](=O)[O-] | 3.757 |
| O=C(CN[N+](=O)[O-])[N]CBr | O=C(CN[N+](=O)[O-])[N-]CBr | 4.126 |